Conformers (calculated, isolated molecules, atoms numbered as in the SMILES, hydrogens last, ±0.004 eV)

**C#CCCc1cccc(C#CC)c1**

| conformer | shape | ΔE (eV) |
| --- | --- | --- |
| 1 | C2-C3-C4-C5 180°; C3-C4-C5-C6 -89° | 0.000 |
| 2 | C2-C3-C4-C5 -180°; C3-C4-C5-C6 89° | 0.000 |
| 3 | C2-C3-C4-C5 65°; C3-C4-C5-C6 -94° | 0.010 |
| 4 | C2-C3-C4-C5 -65°; C3-C4-C5-C6 95° | 0.010 |
| 5 | C2-C3-C4-C5 -65°; C3-C4-C5-C6 -83° | 0.011 |

**C#CCCc1cccc(C)c1**

| conformer | shape | ΔE (eV) |
| --- | --- | --- |
| 1 | C2-C3-C4-C5 -180°; C3-C4-C5-C6 -89° | 0.000 |
| 2 | C2-C3-C4-C5 180°; C3-C4-C5-C6 -89° | 0.000 |
| 3 | C2-C3-C4-C5 -66°; C3-C4-C5-C6 -84° | 0.011 |
| 4 | C2-C3-C4-C5 66°; C3-C4-C5-C6 -94° | 0.015 |

**C#CCCc1cccc(C=C)c1**

| conformer | shape | ΔE (eV) |
| --- | --- | --- |
| 1 | C2-C3-C4-C5 -180°; C3-C4-C5-C6 -86°; C8-C9-C10-C11 -176° | 0.000 |
| 2 | C2-C3-C4-C5 -180°; C3-C4-C5-C6 -91°; C8-C9-C10-C11 -2° | 0.001 |
| 3 | C2-C3-C4-C5 -180°; C3-C4-C5-C6 -92°; C8-C9-C10-C11 174° | 0.001 |
| 4 | C2-C3-C4-C5 -65°; C3-C4-C5-C6 -88°; C8-C9-C10-C11 164° | 0.004 |
| 5 | C2-C3-C4-C5 65°; C3-C4-C5-C6 -93°; C8-C9-C10-C11 12° | 0.013 |